## Computed bonds broken and formed (gas phase, 298.15 K, bond dissociation enthalpies in kJ/mol, machine-learned potential, ±2 kJ/mol)

C=CC=NCC(C)=O + C → C=C(C)C=NCC(C)=O + [H][H]: ΔH 35.6 kJ/mol
  broken: C-H in C=CC=NCC(C)=O 441.0, C-H in C 438.0
  formed: C-C in C=C(C)C=NCC(C)=O 408.0, H-H in [H][H] 435.4

C=CC=NCCl + CCl → CC=CC=NCCl + Cl: ΔH -45.8 kJ/mol
  broken: C-H in C=CC=NCCl 471.3, C-Cl in CCl 349.7
  formed: C-C in CC=CC=NCCl 435.7, H-Cl in Cl 431.1

C=CCC=NCC + CCl → C + C=CCC=NCCCl: ΔH -19.7 kJ/mol
  broken: H-C in C=CCC=NCC 427.5, C-Cl in CCl 349.7
  formed: H-C in C 438.0, C-Cl in C=CCC=NCCCl 358.9